Vibrations (calculated, gas phase, harmonic):

**CCC=C=CCC, C7H12**

Harmonic vibrations (cm^-1): 58, 72, 102, 150, 204, 256, 293, 345, 412, 526, 633, 699, 785, 810, 855, 898, 900, 995, 1048, 1091, 1102, 1107, 1132, 1166, 1279, 1294, 1312, 1348, 1372, 1413, 1418, 1463, 1492, 1494, 1502, 1505, 1509, 1513, 2023, 3027, 3034, 3038, 3042, 3057, 3086, 3115, 3118, 3121, 3122, 3129, 3137
Zero-point energy: 106.6 kcal/mol
Entropy at 298.15 K (vibrations below 60 cm^-1 counted as 60): 387.8 J/(mol K)
Rotational constants (GHz): 6.766, 1.065, 0.987

**CC[C@]12CC[C@H](CCO)N(C#N)[C@@H]1CCS2, C12H20N2OS**

Harmonic vibrations (cm^-1): 47, 57, 65, 83, 104, 121, 154, 166, 185, 222, 233, 238, 261, 269, 315, 351, 358, 386, 433, 452, 460, 499, 518, 521, 564, 590, 645, 681, 707, 771, 802, 828, 851, 870, 887, 926, 937, 965, 997, 1011, 1027, 1037, 1052, 1075, 1086, 1104, 1109, 1126, 1140, 1159, 1173, 1200, 1219, 1226, 1240, 1250, 1273, 1282, 1294, 1309, 1322, 1331, 1346, 1364, 1371, 1377, 1386, 1394, 1412, 1414, 1446, 1460, 1474, 1481, 1496, 1497, 1503, 1512, 1518, 1520, 1530, 2258, 3026, 3032, 3033, 3039, 3042, 3046, 3051, 3055, 3071, 3071, 3081, 3084, 3090, 3100, 3101, 3116, 3119, 3121, 3136, 3864
Zero-point energy: 196.7 kcal/mol
Entropy at 298.15 K (vibrations below 60 cm^-1 counted as 60): 538.1 J/(mol K)
Rotational constants (GHz): 0.802, 0.326, 0.314

**CC[C@]12CC[C@@H](CCO)N(C#N)[C@H]1CCS2, C12H20N2OS**

Harmonic vibrations (cm^-1): 36, 47, 58, 99, 113, 133, 149, 180, 202, 208, 242, 255, 270, 276, 311, 324, 351, 393, 419, 438, 462, 502, 529, 541, 577, 598, 646, 666, 709, 782, 787, 831, 850, 887, 905, 920, 945, 971, 972, 1011, 1030, 1044, 1060, 1082, 1099, 1109, 1122, 1123, 1144, 1155, 1168, 1183, 1212, 1225, 1232, 1262, 1266, 1286, 1304, 1306, 1324, 1333, 1356, 1357, 1365, 1368, 1377, 1395, 1414, 1417, 1426, 1459, 1478, 1485, 1487, 1492, 1492, 1507, 1512, 1516, 1538, 2263, 2996, 3003, 3010, 3018, 3020, 3044, 3045, 3049, 3060, 3075, 3079, 3086, 3090, 3105, 3107, 3120, 3122, 3126, 3139, 3860
Zero-point energy: 196.6 kcal/mol
Entropy at 298.15 K (vibrations below 60 cm^-1 counted as 60): 535.2 J/(mol K)
Rotational constants (GHz): 0.719, 0.359, 0.284

**CC[C@]12CC[C@@H](CCO)N(C#N)[C@@H]1CCS2, C12H20N2OS**

Harmonic vibrations (cm^-1): 32, 56, 69, 75, 102, 123, 147, 154, 200, 205, 246, 254, 282, 293, 323, 345, 360, 388, 415, 427, 464, 506, 522, 539, 573, 619, 648, 676, 707, 766, 789, 824, 853, 858, 908, 912, 933, 975, 992, 997, 1018, 1037, 1054, 1074, 1087, 1106, 1122, 1130, 1148, 1154, 1180, 1190, 1213, 1225, 1237, 1253, 1270, 1283, 1288, 1311, 1314, 1326, 1356, 1363, 1372, 1382, 1385, 1399, 1405, 1415, 1421, 1456, 1483, 1486, 1497, 1500, 1508, 1512, 1518, 1521, 1538, 2266, 2992, 3010, 3038, 3039, 3045, 3048, 3055, 3063, 3073, 3082, 3088, 3090, 3099, 3104, 3109, 3116, 3118, 3119, 3138, 3863
Zero-point energy: 196.8 kcal/mol
Entropy at 298.15 K (vibrations below 60 cm^-1 counted as 60): 538.1 J/(mol K)
Rotational constants (GHz): 0.714, 0.348, 0.294

**NC(=O)c1cnc([N+](=O)[O-])nc1, C5H4N4O3**

Harmonic vibrations (cm^-1): 28, 57, 68, 151, 207, 271, 295, 354, 365, 407, 465, 509, 545, 579, 638, 656, 745, 759, 801, 835, 884, 978, 1011, 1054, 1098, 1161, 1224, 1240, 1312, 1385, 1406, 1419, 1459, 1612, 1622, 1627, 1637, 1770, 3183, 3211, 3598, 3731
Zero-point energy: 66.3 kcal/mol
Entropy at 298.15 K (vibrations below 60 cm^-1 counted as 60): 421.4 J/(mol K)
Rotational constants (GHz): 3.069, 0.493, 0.441

**c1nc2c(c3c1CSCN3)CC2, C9H10N2S**

Harmonic vibrations (cm^-1): 85, 110, 179, 218, 228, 254, 321, 357, 388, 448, 474, 502, 560, 601, 616, 699, 741, 752, 774, 789, 825, 864, 879, 934, 951, 989, 1041, 1044, 1090, 1120, 1174, 1188, 1204, 1220, 1224, 1255, 1269, 1296, 1313, 1342, 1360, 1413, 1464, 1468, 1486, 1487, 1495, 1529, 1630, 1656, 3040, 3045, 3060, 3074, 3110, 3113, 3132, 3135, 3150, 3624
Zero-point energy: 111.2 kcal/mol
Entropy at 298.15 K (vibrations below 60 cm^-1 counted as 60): 406.2 J/(mol K)
Rotational constants (GHz): 1.844, 0.607, 0.478